Tautomeric equilibria, calculated (gas phase, 298.15 K, ±0.6 kcal/mol):

| tautomer A | tautomer B | ΔH (A to B) (kcal/mol) | ΔG (A to B) (kcal/mol) |
| --- | --- | --- | --- |
| C=CCN=C(O)c1cccc(C=C)c1 | C=CCNC(=O)c1cccc(C=C)c1 | -13.1 | -13.8 |